# Vibrations, computed (isolated molecules, harmonic)

## CO[C@@H](CF)c1cnnnc1C(=O)OC(C)(C)C, C11H16FN3O3

Vibrational wavenumbers, cm⁻¹: 30, 40, 51, 69, 89, 103, 114, 124, 139, 171, 178, 205, 209, 228, 244, 273, 280, 301, 324, 352, 362, 396, 408, 430, 449, 462, 476, 578, 602, 642, 708, 759, 771, 820, 842, 879, 904, 942, 944, 963, 973, 976, 1011, 1029, 1060, 1066, 1073, 1101, 1123, 1163, 1174, 1189, 1210, 1223, 1238, 1255, 1290, 1301, 1320, 1337, 1360, 1386, 1406, 1407, 1415, 1421, 1431, 1476, 1485, 1495, 1497, 1503, 1503, 1510, 1517, 1520, 1531, 1585, 1594, 1770, 3014, 3047, 3048, 3052, 3069, 3076, 3080, 3122, 3124, 3135, 3136, 3142, 3153, 3155, 3159, 3203
Zero-point energy: 715 kJ/mol
Entropy at 298.15 K (vibrations below 60 cm^-1 counted as 60): 584.0 J/(mol K)
Rotational constants (GHz): 0.657, 0.295, 0.245

## CO[C@@H](CN)[C@@H](OC(=O)c1nnnn1C(N)=O)[C@@H](C)N, C9H17N7O4

Vibrational wavenumbers, cm⁻¹: 13, 24, 37, 50, 59, 66, 81, 95, 114, 136, 150, 170, 196, 228, 236, 260, 268, 279, 298, 314, 316, 323, 342, 356, 390, 425, 461, 466, 501, 542, 556, 639, 651, 673, 678, 702, 720, 774, 796, 838, 849, 872, 905, 927, 943, 964, 993, 1002, 1024, 1045, 1083, 1104, 1109, 1132, 1149, 1168, 1173, 1174, 1180, 1188, 1206, 1230, 1250, 1288, 1302, 1322, 1328, 1359, 1370, 1374, 1387, 1412, 1416, 1425, 1437, 1441, 1482, 1501, 1502, 1510, 1518, 1521, 1527, 1654, 1654, 1663, 1769, 1862, 2998, 3009, 3032, 3050, 3069, 3070, 3095, 3113, 3117, 3141, 3148, 3452, 3486, 3506, 3575, 3594, 3696
Zero-point energy: 784 kJ/mol
Entropy at 298.15 K (vibrations below 60 cm^-1 counted as 60): 629.4 J/(mol K)
Rotational constants (GHz): 0.555, 0.204, 0.179

## CO[C@@H](CN)[C@@H]1c2nnoc2CC[C@@H](C)[C@H]1Br, C11H18BrN3O2

Vibrational wavenumbers, cm⁻¹: 29, 47, 58, 78, 91, 117, 149, 161, 183, 192, 203, 232, 241, 260, 267, 281, 310, 324, 335, 349, 379, 466, 502, 542, 594, 646, 664, 681, 688, 746, 754, 780, 834, 860, 867, 899, 931, 958, 984, 993, 1008, 1054, 1059, 1068, 1107, 1119, 1123, 1146, 1159, 1182, 1187, 1191, 1212, 1217, 1227, 1245, 1278, 1294, 1313, 1332, 1341, 1356, 1366, 1386, 1394, 1406, 1409, 1417, 1429, 1431, 1456, 1481, 1484, 1491, 1500, 1506, 1510, 1516, 1521, 1644, 1677, 2985, 3000, 3008, 3035, 3041, 3041, 3055, 3056, 3068, 3070, 3088, 3103, 3114, 3117, 3137, 3150, 3507, 3595
Zero-point energy: 772 kJ/mol
Entropy at 298.15 K (vibrations below 60 cm^-1 counted as 60): 559.6 J/(mol K)
Rotational constants (GHz): 0.415, 0.366, 0.274

## CO[C@@H](CN1CCCO[C@@](S)(SC)C1)C[C@]1(N)CCNC1, C14H29N3O2S2

Vibrational wavenumbers, cm⁻¹: 17, 28, 34, 39, 76, 81, 84, 91, 107, 127, 133, 153, 164, 175, 197, 202, 222, 236, 240, 261, 275, 282, 309, 318, 328, 351, 354, 367, 396, 412, 441, 442, 467, 488, 504, 527, 594, 611, 672, 673, 743, 764, 801, 804, 819, 834, 852, 866, 883, 890, 898, 916, 941, 956, 970, 980, 982, 985, 998, 1020, 1027, 1042, 1061, 1067, 1079, 1098, 1100, 1110, 1124, 1134, 1151, 1155, 1174, 1182, 1199, 1205, 1212, 1231, 1236, 1264, 1278, 1296, 1302, 1310, 1325, 1330, 1332, 1342, 1352, 1354, 1368, 1381, 1384, 1388, 1397, 1410, 1413, 1422, 1438, 1457, 1465, 1467, 1476, 1478, 1488, 1491, 1492, 1493, 1493, 1495, 1496, 1517, 1518, 1535, 1650, 2707, 2957, 2988, 2993, 3001, 3004, 3021, 3026, 3034, 3041, 3050, 3053, 3056, 3057, 3064, 3066, 3067, 3090, 3092, 3104, 3108, 3112, 3127, 3128, 3148, 3154, 3481, 3514, 3576
Zero-point energy: 1148 kJ/mol
Entropy at 298.15 K (vibrations below 60 cm^-1 counted as 60): 681.2 J/(mol K)
Rotational constants (GHz): 0.561, 0.108, 0.102

## CO[C@@H](CN[C@]1(S)C[C@@](C)(CN)CN1)c1cnon1, C11H21N5O2S

Vibrational wavenumbers, cm⁻¹: 19, 27, 43, 54, 72, 86, 105, 138, 145, 167, 180, 197, 215, 229, 235, 250, 272, 284, 290, 320, 335, 371, 386, 392, 414, 461, 474, 504, 553, 603, 628, 639, 676, 740, 744, 797, 806, 825, 843, 859, 879, 890, 908, 918, 936, 941, 945, 968, 976, 994, 1017, 1043, 1051, 1080, 1083, 1097, 1117, 1123, 1149, 1176, 1185, 1187, 1188, 1200, 1227, 1233, 1253, 1265, 1283, 1297, 1330, 1340, 1351, 1365, 1369, 1396, 1406, 1433, 1438, 1446, 1467, 1482, 1486, 1501, 1502, 1502, 1508, 1510, 1517, 1520, 1523, 1605, 1661, 2702, 2961, 2992, 2999, 3013, 3024, 3025, 3047, 3051, 3077, 3081, 3098, 3101, 3113, 3134, 3150, 3298, 3502, 3503, 3527, 3594
Zero-point energy: 883 kJ/mol
Entropy at 298.15 K (vibrations below 60 cm^-1 counted as 60): 608.5 J/(mol K)
Rotational constants (GHz): 0.640, 0.178, 0.160

## CO[C@@H](CN[C@]1(S)C[C@](C)(CN)CN1)c1cnon1, C11H21N5O2S

Vibrational wavenumbers, cm⁻¹: 25, 35, 55, 65, 80, 86, 102, 129, 139, 163, 176, 182, 206, 230, 238, 252, 260, 276, 288, 311, 334, 360, 384, 396, 416, 440, 487, 514, 522, 596, 634, 641, 682, 728, 747, 784, 805, 841, 856, 863, 874, 878, 888, 902, 912, 958, 975, 977, 987, 998, 1010, 1024, 1044, 1067, 1078, 1092, 1101, 1127, 1144, 1154, 1187, 1190, 1191, 1202, 1213, 1238, 1259, 1270, 1299, 1313, 1329, 1334, 1364, 1367, 1375, 1399, 1404, 1421, 1435, 1443, 1471, 1480, 1483, 1492, 1494, 1502, 1504, 1511, 1514, 1515, 1516, 1613, 1669, 2700, 2996, 3009, 3011, 3022, 3027, 3044, 3062, 3072, 3078, 3090, 3093, 3107, 3127, 3128, 3150, 3277, 3507, 3531, 3553, 3589
Zero-point energy: 883 kJ/mol
Entropy at 298.15 K (vibrations below 60 cm^-1 counted as 60): 609.1 J/(mol K)
Rotational constants (GHz): 0.443, 0.292, 0.203